**Calculated bond dissociation enthalpies (gas phase, 298.15 K, ±1.9 kJ/mol)**

NC(=O)C#[N+][O-]

| bond | radicals formed | bond dissociation enthalpy (kJ/mol) |
| --- | --- | --- |
| N-H | [NH]C(=O)C#[N+][O-] + [H] (hydrogen atom) | 478.2 |
| C-N | [NH2] (amino radical) + O=[C]C#[N+][O-] | 399.8 |
| C-C | N[C]=O + [C]#[N+][O-] | 369.5 |

OC1CCC(S)C1

| bond | radicals formed | bond dissociation enthalpy (kJ/mol) |
| --- | --- | --- |
| O-H | [O]C1CCC(S)C1 + [H] (hydrogen atom) | 440.6 |
| C-H | OC1[CH]C(S)CC1 + [H] (hydrogen atom) | 407.8 |
| C-H | OC1[CH]CC(S)C1 + [H] (hydrogen atom) | 405.1 |
| C-H | OC1C[CH]C(S)C1 + [H] (hydrogen atom) | 399.9 |
| C-H | O[C]1CCC(S)C1 + [H] (hydrogen atom) | 395.8 |
| C-O | [OH] (hydroxyl radical) + SC1C[CH]CC1 | 391.4 |
| C-H | OC1CC[C](S)C1 + [H] (hydrogen atom) | 383.8 |
| S-H | OC1CCC([S])C1 + [H] (hydrogen atom) | 365.8 |
| C-S | OC1C[CH]CC1 + [SH] (sulfanyl radical) | 303.2 |

CS(=O)(=O)OCCO

| bond | radicals formed | bond dissociation enthalpy (kJ/mol) |
| --- | --- | --- |
| O-H | CS(=O)(=O)OCC[O] + [H] (hydrogen atom) | 450.8 |
| C-H | [CH2]S(=O)(=O)OCCO + [H] (hydrogen atom) | 439.3 |
| C-H | CS(=O)(=O)O[CH]CO + [H] (hydrogen atom) | 422.2 |
| C-O | [CH2]COS(C)(=O)=O + [OH] (hydroxyl radical) | 404.6 |
| C-H | CS(=O)(=O)OC[CH]O + [H] (hydrogen atom) | 385.6 |
| C-O | CS([O])(=O)=O + [CH2]CO | 375.9 |
| C-C | [CH2]OS(C)(=O)=O + [CH2]O | 373.0 |
| O-S | C[S](=O)=O + [O]CCO | 343.3 |
| C-S | [CH3] (methyl radical) + O=[S](=O)OCCO | 331.1 |

CC(CN)C[N+](=O)[O-]

| bond | radicals formed | bond dissociation enthalpy (kJ/mol) |
| --- | --- | --- |
| C-H | [CH2]C(CN)C[N+](=O)[O-] + [H] (hydrogen atom) | 428.6 |
| N-H | CC(C[NH])C[N+](=O)[O-] + [H] (hydrogen atom) | 419.2 |
| C-H | C[C](CN)C[N+](=O)[O-] + [H] (hydrogen atom) | 408.1 |
| C-H | CC([CH][N+](=O)[O-])CN + [H] (hydrogen atom) | 407.5 |
| C-H | CC([CH]N)C[N+](=O)[O-] + [H] (hydrogen atom) | 385.2 |
| C-C | C[CH]CN + [CH2][N+](=O)[O-] | 382.0 |
| C-C | [CH3] (methyl radical) + NC[CH]C[N+](=O)[O-] | 372.6 |
| C-N | [CH2]C(C)C[N+](=O)[O-] + [NH2] (amino radical) | 364.1 |
| C-C | C[CH]C[N+](=O)[O-] + [CH2]N | 344.2 |
| C-N | [CH2]C(C)CN + O=[N+][O-] | 266.1 |

CCN1CCC(F)C1

| bond | radicals formed | bond dissociation enthalpy (kJ/mol) |
| --- | --- | --- |
| C-F | CCN1C[CH]CC1 + [F] (fluorine atom) | 471.4 |
| C-H | [CH2]CN1CCC(F)C1 + [H] (hydrogen atom) | 425.1 |
| C-H | CCN1C[CH]C(F)C1 + [H] (hydrogen atom) | 415.2 |
| C-H | CCN1CC[C](F)C1 + [H] (hydrogen atom) | 415.1 |
| C-H | CCN1[CH]CC(F)C1 + [H] (hydrogen atom) | 386.7 |
| C-H | C[CH]N1CCC(F)C1 + [H] (hydrogen atom) | 384.8 |
| C-H | CCN1[CH]C(F)CC1 + [H] (hydrogen atom) | 368.9 |
| C-C | [CH3] (methyl radical) + [CH2]N1CCC(F)C1 | 341.5 |
| C-N | [CH2]C (ethyl radical) + FC1CC[N]C1 | 324.7 |

COc1nccc(O)n1

| bond | radicals formed | bond dissociation enthalpy (kJ/mol) |
| --- | --- | --- |
| C-H | COc1nc[c]c(O)n1 + [H] (hydrogen atom) | 491.5 |
| C-O | COc1n[c]ccn1 + [OH] (hydroxyl radical) | 487.6 |
| C-O | C[O] (methoxy radical) + Oc1ccn[c]n1 | 453.2 |
| C-H | COc1n[c]cc(O)n1 + [H] (hydrogen atom) | 452.6 |
| O-H | COc1nccc([O])n1 + [H] (hydrogen atom) | 423.2 |
| C-H | [CH2]Oc1nccc(O)n1 + [H] (hydrogen atom) | 414.6 |
| C-O | [CH3] (methyl radical) + [O]c1nccc(O)n1 | 334.0 |